**Calculated electron affinities of radicals (isolated molecules, 298.15 K, ±0.5 kcal/mol)**

radical	anion	electron affinity (kcal/mol)
COC1CCN([N]C(C)=O)CC1	COC1CCN([N-]C(C)=O)CC1	44.8
[CH2]C(=O)NN1CCC(OC)CC1	[CH2-]C(=O)NN1CCC(OC)CC1	40.2
[CH2]C(=O)CC(=O)N(C)CC=O	[CH2-]C(=O)CC(=O)N(C)CC=O	54.0
CC(=O)[CH]C(=O)N(C)CC=O	CC(=O)[CH-]C(=O)N(C)CC=O	67.3
CC(=O)CC(=O)N(C)[CH]C=O	CC(=O)CC(=O)N(C)[CH-]C=O	51.1